## Calculated reaction enthalpies from bond strengths (gas phase, 298.15 K, bond dissociation enthalpies in kJ/mol, from a machine-learned potential, ±2 kJ/mol)

CC(Br)CC(F)(F)F + hydrogen peroxide, OO → OCC(Br)CC(F)(F)F + water, O; broken C-H in CC(Br)CC(F)(F)F 416.9, O-O in hydrogen peroxide, OO 209.5; formed C-O in OCC(Br)CC(F)(F)F 388.6, H-O in water, O 496.4; ΔH 626.4 - 885.0 = -258.6 kJ/mol

O=C(CF)Nc1cccc(F)c1 + hydrogen chloride, Cl → O=C(CF)Nc1cc(F)ccc1Cl + hydrogen, [H][H]; broken C-H in O=C(CF)Nc1cccc(F)c1 478.2, Cl-H in hydrogen chloride, Cl 431.1; formed C-Cl in O=C(CF)Nc1cc(F)ccc1Cl 410.4, H-H in hydrogen, [H][H] 435.4; ΔH 909.3 - 845.8 = 63.5 kJ/mol